## Proton affinities of CN(CF)[N+](=O)[O-], computed (isolated molecules, 298.15 K, ±0.019 eV)

ion formed	atom	proton affinity (eV)
C[NH+](CF)[N+](=O)[O-]	N	7.974